Calculated heats of reaction (isolated molecules, 298.15 K, machine-learned potential, ±2 kJ/mol)

| reaction | type | ΔH (kJ/mol) |
| --- | --- | --- |
| NC1CC1Cl + [H][H] -> NCCCCl | opening of the three-membered ring with hydrogen | -152 |
| NC1CC1Cl + [H][H] -> CC(N)CCl | opening of the three-membered ring with hydrogen | -166 |
| NCC1CC1C(N)=O + ClCl -> NCC1C(Cl)C1C(N)=O + Cl | chlorination of a saturated carbon | -117 |
| NCC1CC1C(N)=O + [H][H] -> CC(CCN)C(N)=O | opening of the three-membered ring with hydrogen | -148 |
| O=C(O)C1CC1 + ClCl -> O=C(O)C1CC1Cl + Cl | chlorination of a saturated carbon | -112 |
| O=C(O)C1CC1 + CN -> CNC(=O)C1CC1 + O | condensation of the acid with methylamine | -13 |
| O=C(O)C1CC1F + [H][H] -> CC(F)CC(=O)O | opening of the three-membered ring with hydrogen | -167 |
| O=C(O)C1CC1F -> FC1CC1 + O=C=O | loss of carbon dioxide | -16 |
| O=C(O)CC1CC1 + CN -> CNC(=O)CC1CC1 + O | condensation of the acid with methylamine | -28 |
| O=C(O)CC1CC1 + [H][H] -> CC(C)CC(=O)O | opening of the three-membered ring with hydrogen | -161 |
| O=C(O)CC1CC1S -> CC1CC1S + O=C=O | loss of carbon dioxide | -28 |
| O=C(O)CC1CC1S + C -> CC(=O)O + CC1CC1S | exchange of groups with methane | 10 |
| O=CC1CC1 + CN -> CN=CC1CC1 + O | imine formation with methylamine | -16 |
| O=CC1CC1 + OO -> O=C(O)C1CC1 + O | oxidation of the C(=O)-H group with hydrogen peroxide | -371 |
| O=CC1CC1CCl + NO -> ON=CC1CC1CCl + O | oxime formation | -48 |
| O=CC1CC1CCl + ClCl -> O=CC1(Cl)CC1CCl + Cl | chlorination of a saturated carbon | -114 |